## Reaction thermochemistry (computed, gas phase, 298.15 K, ±3 kJ/mol)

reaction	type	reaction enthalpy (kJ/mol)	ΔG (kJ/mol)
OCC1CC1S + hydrogen ([H][H]) ⇌ CC(S)CCO	opening of the three-membered ring with hydrogen	-155	-120
OCC1CC1S + methane (C) ⇌ CC1CC1S + methanol (CO)	exchange of groups with methane	24	16
OCCC1CC1C(F)F + chlorine (ClCl) ⇌ OCC(Cl)C1CC1C(F)F + hydrogen chloride (Cl)	chlorination of a saturated carbon	-127	-125
OCCC1CC1C(F)F + hydrogen ([H][H]) ⇌ OCCCCCC(F)F	opening of the three-membered ring with hydrogen	-139	-110
[SiH3]C1CC1c1ccc(Cl)cc1 + nitric acid (O[N+](=O)[O-]) ⇌ O=[N+]([O-])c1cc(C2CC2[SiH3])ccc1Cl + water (O)	nitration of the aromatic ring with nitric acid	-99	-93
[SiH3]C1CC1c1ccc(Cl)cc1 + hydrogen ([H][H]) ⇌ CC([SiH3])Cc1ccc(Cl)cc1	opening of the three-membered ring with hydrogen	-136	-104